Reaction enthalpies from bond strengths, computed (isolated molecules, 298.15 K, bond dissociation enthalpies in kcal/mol, ±0.5 kcal/mol):

O=[N+]([O-])c1cc(F)on1 + Cl → Fc1cc(Cl)no1 + O=[NH+][O-]; broken C-N in O=[N+]([O-])c1cc(F)on1 67.4, Cl-H in Cl 103.0; formed C-Cl in Fc1cc(Cl)no1 97.4, N-H in O=[NH+][O-] 70.4; ΔH 170.4 - 167.8 = 2.6 kcal/mol

O=[N+]([O-])c1cc(O)on1 + CCl → CO + O=[N+]([O-])c1cc(Cl)on1; broken O-C in O=[N+]([O-])c1cc(O)on1 120.2, C-Cl in CCl 83.6; formed O-C in CO 91.8, C-Cl in O=[N+]([O-])c1cc(Cl)on1 99.7; ΔH 203.8 - 191.5 = 12.3 kcal/mol